**Calculated tautomeric equilibria (gas phase, 298.15 K, ±0.02 eV)**

tautomer A	tautomer B	ΔH (A to B) (eV)	ΔG (A to B) (eV)	B at equilibrium (%)
COC(=O)c1ccnc(N)c1	COC(=O)c1cc[nH]c(=N)c1	0.592	0.590	<1
COC(=O)c1ccnc(NC(C)=O)c1	COC(=O)c1cc[nH]c(=NC(C)=O)c1	0.360	0.381	<1
COC(=O)c1ccnc(NC(C)=O)c1	C=C(O)Nc1cc(C(=O)OC)ccn1	0.924	0.966	<1
COC(=O)c1ccnc(NC(C)=O)c1	C=C(O)N=c1cc(C(=O)OC)cc[nH]1	1.471	1.508	<1
COC(=O)c1ccnc(NC(C)=O)c1	COC(=O)c1ccnc(N=C(C)O)c1	0.261	0.302	<1
COC(=O)c1ccnc(S)c1	COC(=O)c1cc[nH]c(=S)c1	0.069	0.084	4
COc1cc(C(C)=O)ccn1	C=C(O)c1ccnc(OC)c1	0.483	0.501	<1
COc1cc(C(N)=O)ccn1	COc1cc(C(=N)O)ccn1	0.488	0.504	<1
COc1cc(O)ccn1	COC1=NC=CC(=O)C1	0.550	0.520	<1
COc1cc(O)ccn1	COc1cc(=O)cc[nH]1	0.304	0.297	<1
COc1cc(S)ccn1	COc1cc(=S)cc[nH]1	0.444	0.461	<1
COc1cc(S)ccn1	COC1=NC=CC(=S)C1	0.796	0.792	<1
COc1ccnc(C(N)=O)c1	COc1ccnc(C(=N)O)c1	0.496	0.522	<1